Conformers (computed, isolated molecules, atoms numbered as in the SMILES, hydrogens last, ±0.1 kcal/mol)

**C/C(=C\[C@H]1CO1)c1ccc(C)cc1**

conformer: shape, energy above the lowest (kcal/mol)
1: C2-C3-C4-C5 152°; C1-C2-C7-C8 -148°, 0.00
2: C2-C3-C4-C5 70°; C1-C2-C7-C8 -29°, 1.57

**CCCC[N+](=O)[O-]**

1: C1-C2-C3-C4 179°; C2-C3-C4-N5 61°; C3-C4-N5-O6 -119°, 0.00
2: C1-C2-C3-C4 61°; C2-C3-C4-N5 58°; C3-C4-N5-O6 -110°, 0.22
3: C1-C2-C3-C4 179°; C2-C3-C4-N5 -179°; C3-C4-N5-O6 89°, 0.46
4: C1-C2-C3-C4 64°; C2-C3-C4-N5 176°; C3-C4-N5-O6 87°, 1.01
5: C1-C2-C3-C4 -68°; C2-C3-C4-N5 74°; C3-C4-N5-O6 -132°, 1.18

**C[S@](=O)/C=C\OCc1ccccc1**

1: C1-S2-C4-C5 -83°; C4-C5-O6-C7 -157°; C5-O6-C7-C8 67°; O6-C7-C8-C9 33°, 0.00
2: C1-S2-C4-C5 -85°; C4-C5-O6-C7 -155°; C5-O6-C7-C8 67°; O6-C7-C8-C9 35°, 0.00
3: C1-S2-C4-C5 -173°; C4-C5-O6-C7 -157°; C5-O6-C7-C8 70°; O6-C7-C8-C9 -158°, 0.15
4: C1-S2-C4-C5 -81°; C4-C5-O6-C7 -176°; C5-O6-C7-C8 -69°; O6-C7-C8-C9 -48°, 0.54

**COCc1nc(C)c(P(C)C)c(C(F)F)n1**

1: C1-O2-C3-C4 75°; O2-C3-C4-N5 7°; C6-C8-P9-C10 -155°; C8-C12-C13-F14 47°, 0.00
2: C1-O2-C3-C4 -68°; O2-C3-C4-N5 113°; C6-C8-P9-C10 -157°; C8-C12-C13-F14 49°, 0.22
3: C1-O2-C3-C4 -179°; O2-C3-C4-N5 -97°; C6-C8-P9-C10 -156°; C8-C12-C13-F14 48°, 0.49
4: C1-O2-C3-C4 78°; O2-C3-C4-N5 2°; C6-C8-P9-C10 33°; C8-C12-C13-F14 -66°, 0.54
5: C1-O2-C3-C4 71°; O2-C3-C4-N5 -99°; C6-C8-P9-C10 -33°; C8-C12-C13-F14 -67°, 1.03

**CCCN(C)c1c(N)ncc2nsnc12**

1: C1-C2-C3-N4 -56°; C2-C3-N4-C5 177°; C3-N4-C6-C7 139°; C6-C7-N8-H26 -160°, 0.00
2: C1-C2-C3-N4 179°; C2-C3-N4-C5 -174°; C3-N4-C6-C7 -142°; C6-C7-N8-H26 160°, 0.31
3: C1-C2-C3-N4 58°; C2-C3-N4-C5 -180°; C3-N4-C6-C7 -130°; C6-C7-N8-H26 -15°, 0.69
4: C1-C2-C3-N4 -57°; C2-C3-N4-C5 -63°; C3-N4-C6-C7 -88°; C6-C7-N8-H26 -160°, 0.75
5: C1-C2-C3-N4 -64°; C2-C3-N4-C5 -79°; C3-N4-C6-C7 -140°; C6-C7-N8-H26 22°, 1.26

**C=C(C)/C=C/C(=O)OCc1ccncc1**

1: C1-C2-C4-C5 180°; C4-C5-C6-O7 0°; C5-C6-O8-C9 179°; C6-O8-C9-C10 -86°; O8-C9-C10-C11 -86°, 0.00
2: C1-C2-C4-C5 180°; C4-C5-C6-O7 -1°; C5-C6-O8-C9 -179°; C6-O8-C9-C10 82°; O8-C9-C10-C11 -169°, 0.32
3: C1-C2-C4-C5 179°; C4-C5-C6-O7 -179°; C5-C6-O8-C9 -177°; C6-O8-C9-C10 82°; O8-C9-C10-C11 76°, 0.61
4: C1-C2-C4-C5 178°; C4-C5-C6-O7 174°; C5-C6-O8-C9 177°; C6-O8-C9-C10 -86°; O8-C9-C10-C11 -83°, 0.61
5: C1-C2-C4-C5 180°; C4-C5-C6-O7 0°; C5-C6-O8-C9 -180°; C6-O8-C9-C10 180°; O8-C9-C10-C11 69°, 0.64